Calculated bond dissociation enthalpies (gas phase, 298.15 K, from a machine-learned potential, ±0.5 kcal/mol)

SC1CCC2CCSC12:

bond: radicals formed | bond dissociation enthalpy (kcal/mol)
- C-S: [SH] + [CH]1CCC2CCSC12 | 72.8
- S-H: [S]C1CCC2CCSC12 + [H] | 88.0
- C-H: S[C]1CCC2CCSC12 + [H] | 91.7
- C-H: SC1[CH]CC2CCSC12 + [H] | 97.1
- C-H: SC1C[CH]C2CCSC12 + [H] | 96.8
- C-H: SC1CC[C]2CCSC21 + [H] | 98.4
- C-H: SC1CCC2[CH]CSC12 + [H] | 99.8
- C-H: SC1CCC2C[CH]SC12 + [H] | 92.4
- C-H: SC1CCC2CCS[C]12 + [H] | 93.4

SC1CCCC2CCC12:

- C-S: [SH] + [CH]1CCCC2CCC12 | 73.3
- S-H: [S]C1CCCC2CCC12 + [H] | 87.7
- C-H: S[C]1CCCC2CCC12 + [H] | 91.3
- C-H: SC1[CH]CCC2CCC12 + [H] | 98.8
- C-H: SC1C[CH]CC2CCC12 + [H] | 99.3
- C-H: SC1CC[CH]C2CCC12 + [H] | 97.4
- C-H: SC1CCC[C]2CCC21 + [H] | 98.0
- C-H: SC1CCCC2[CH]CC12 + [H] | 101.7
- C-H: SC1CCCC2C[CH]C12 + [H] | 100.9
- C-H: SC1CCCC2CC[C]12 + [H] | 99.1

SC1CCCCCC1:

- C-S: [SH] + [CH]1CCCCCC1 | 71.7
- S-H: [S]C1CCCCCC1 + [H] | 87.2
- C-H: S[C]1CCCCCC1 + [H] | 89.8
- C-H: SC1[CH]CCCCC1 + [H] | 94.6
- C-H: SC1C[CH]CCCC1 + [H] | 95.5
- C-H: SC1CC[CH]CCC1 + [H] | 95.8

SC1CCCCCCC1:

- C-S: [SH] + [CH]1CCCCCCC1 | 71.6
- S-H: [S]C1CCCCCCC1 + [H] | 87.3
- C-H: S[C]1CCCCCCC1 + [H] | 89.7
- C-H: SC1[CH]CCCCCC1 + [H] | 96.7
- C-H: SC1C[CH]CCCCC1 + [H] | 95.6
- C-H: SC1CC[CH]CCCC1 + [H] | 94.4
- C-H: SC1CCC[CH]CCC1 + [H] | 96.4

SC1CCCCOC1:

- C-S: [SH] + [CH]1CCCCOC1 | 72.0
- S-H: [S]C1CCCCOC1 + [H] | 87.8
- C-H: S[C]1CCCCOC1 + [H] | 91.6
- C-H: SC1[CH]CCCOC1 + [H] | 95.8
- C-H: SC1C[CH]CCOC1 + [H] | 96.5
- C-H: SC1CC[CH]COC1 + [H] | 96.3
- C-H: SC1CCC[CH]OC1 + [H] | 94.0
- C-H: SC1[CH]OCCCC1 + [H] | 94.9

SC1CCCNC1:

- C-S: [SH] + [CH]1CCCNC1 | 76.4
- S-H: [S]C1CCCNC1 + [H] | 87.7
- C-H: S[C]1CCCNC1 + [H] | 94.4
- C-H: SC1[CH]CCNC1 + [H] | 99.1
- C-H: SC1C[CH]CNC1 + [H] | 100.1
- C-H: SC1CC[CH]NC1 + [H] | 92.1
- N-H: SC1CCC[N]C1 + [H] | 95.7
- C-H: SC1[CH]NCCC1 + [H] | 90.9